**Reaction thermochemistry (computed, gas phase, 298.15 K, machine-learned potential, ±0.9 kcal/mol)**

{"reaction": "CC(=O)NCCc1cccc(-c2ccccc2)c1 + chlorine, ClCl → CC(=O)NCCc1cc(Cl)cc(-c2ccccc2)c1 + hydrogen chloride, Cl", "type": "chlorination of the aromatic ring", "reaction_enthalpy_kcal_per_mol": -29.6}
{"reaction": "CC(=O)NCCc1cccc(-c2ccccc2)c1 + water, O → acetic acid, CC(=O)O + NCCc1cccc(-c2ccccc2)c1", "type": "hydrolysis of the C(=O)-N bond", "reaction_enthalpy_kcal_per_mol": 6.7}
{"reaction": "CC(=O)NCCc1cccc(C(=O)O)c1 + chlorine, ClCl → CC(=O)NC(Cl)Cc1cccc(C(=O)O)c1 + hydrogen chloride, Cl", "type": "chlorination of a saturated carbon", "reaction_enthalpy_kcal_per_mol": -29.6}
{"reaction": "CC(=O)NCCc1cccc(C(=O)O)c1 + chlorine, ClCl → CC(=O)NCCc1ccc(Cl)c(C(=O)O)c1 + hydrogen chloride, Cl", "type": "chlorination of the aromatic ring", "reaction_enthalpy_kcal_per_mol": -24.2}
{"reaction": "CC(=O)NCCc1cccc(C(C)=O)c1 + water, O → CC(=O)NCCc1cccc(C(C)(O)O)c1", "type": "hydration of the carbonyl group", "reaction_enthalpy_kcal_per_mol": -2.5}
{"reaction": "CC(=O)NCCc1cccc(C(C)=O)c1 + hydroxylamine, NO → CC(=O)NCCc1cccc(C(C)=NO)c1 + water, O", "type": "oxime formation", "reaction_enthalpy_kcal_per_mol": -9.6}
{"reaction": "CC(=O)NCCc1cccc(C(F)(F)F)c1 + chlorine, ClCl → CC(=O)NC(Cl)Cc1cccc(C(F)(F)F)c1 + hydrogen chloride, Cl", "type": "chlorination of a saturated carbon", "reaction_enthalpy_kcal_per_mol": -30.1}
{"reaction": "CC(=O)NCCc1cccc(C(F)(F)F)c1 + nitric acid, O[N+](=O)[O-] → CC(=O)NCCc1cc([N+](=O)[O-])cc(C(F)(F)F)c1 + water, O", "type": "nitration of the aromatic ring with nitric acid", "reaction_enthalpy_kcal_per_mol": -28.9}
{"reaction": "CC(=O)NCCc1cccc(C)c1 + chlorine, ClCl → CC(=O)NCCc1cccc(C)c1Cl + hydrogen chloride, Cl", "type": "chlorination of the aromatic ring", "reaction_enthalpy_kcal_per_mol": -30.7}
{"reaction": "CC(=O)NCCc1cccc(C)c1 + nitric acid, O[N+](=O)[O-] → CC(=O)NCCc1ccc([N+](=O)[O-])c(C)c1 + water, O", "type": "nitration of the aromatic ring with nitric acid", "reaction_enthalpy_kcal_per_mol": -29.0}
{"reaction": "CC(=O)NCCc1cccc(C=O)c1 + water, O → CC(=O)NCCc1cccc(C(O)O)c1", "type": "hydration of the carbonyl group", "reaction_enthalpy_kcal_per_mol": -5.6}
{"reaction": "CC(=O)NCCc1cccc(C=O)c1 + hydrogen, [H][H] → CC(=O)NCCc1cccc(CO)c1", "type": "hydrogenation of the C=O bond", "reaction_enthalpy_kcal_per_mol": -14.2}